## Acidities, computed (isolated molecules, 298.15 K, ±1.8 kJ/mol)

### N#CCCC(=O)C=[N+]=[N-]

| ion formed | atom | deprotonation enthalpy (kJ/mol) |
| --- | --- | --- |
| N#CC[CH-]C(=O)C=[N+]=[N-] | C | 1468.4 |
| N#C[CH-]CC(=O)C=[N+]=[N-] | C | 1504.7 |

### [N-]=[N+]=CC(=O)CC=O

| ion formed | atom | deprotonation enthalpy (kJ/mol) |
| --- | --- | --- |
| [N-]=[N+]=CC(=O)[CH-]C=O | C | 1390.5 |

### [N-]=[N+]=CC(=O)CCO

| ion formed | atom | deprotonation enthalpy (kJ/mol) |
| --- | --- | --- |
| [N-]=[N+]=CC(=O)[CH-]CO | C | 1488.2 |
| [N-]=[N+]=CC(=O)CC[O-] | O | 1546.1 |

### [N-]=[N+]=CC(=O)CO

| ion formed | atom | deprotonation enthalpy (kJ/mol) |
| --- | --- | --- |
| [N-]=[N+]=CC(=O)[CH-]O | C | 1504.4 |
| [N-]=[N+]=CC(=O)C[O-] | O | 1546.7 |

### [N-]=[N+]=CC(=O)C[N+](=O)[O-]

| ion formed | atom | deprotonation enthalpy (kJ/mol) |
| --- | --- | --- |
| [N-]=[N+]=CC(=O)[CH-][N+](=O)[O-] | C | 1371.5 |

### [N-]=[N+]=CC(=O)C[SiH3]

| ion formed | atom | deprotonation enthalpy (kJ/mol) |
| --- | --- | --- |
| [N-]=[N+]=CC(=O)[CH-][SiH3] | C | 1464.5 |

### CC(=O)OCC(=O)Cl

| ion formed | atom | deprotonation enthalpy (kJ/mol) |
| --- | --- | --- |
| CC(=O)O[CH-]C(=O)Cl | C | 1441.7 |
| [CH2-]C(=O)OCC(=O)Cl | C | 1509.7 |

### CC(C)CC(=O)Cl

| ion formed | atom | deprotonation enthalpy (kJ/mol) |
| --- | --- | --- |
| CC(C)[CH-]C(=O)Cl | C | 1467.8 |

### COCC(=O)Cl

| ion formed | atom | deprotonation enthalpy (kJ/mol) |
| --- | --- | --- |
| CO[CH-]C(=O)Cl | C | 1466.2 |

### N#CCC(=O)Cl

| ion formed | atom | deprotonation enthalpy (kJ/mol) |
| --- | --- | --- |
| N#C[CH-]C(=O)Cl | C | 1348.4 |

### N#CCCC(=O)Cl

| ion formed | atom | deprotonation enthalpy (kJ/mol) |
| --- | --- | --- |
| N#CC[CH-]C(=O)Cl | C | 1418.6 |
| N#C[CH-]CC(=O)Cl | C | 1499.9 |

### O=C(Cl)CB(O)O

| ion formed | atom | deprotonation enthalpy (kJ/mol) |
| --- | --- | --- |
| O=C(Cl)[CH-]B(O)O | C | 1392.4 |
| O=C(Cl)CB([O-])O | O | 1446.3 |